Bond strengths, computed (isolated molecules, 298.15 K, machine-learned potential, ±0.5 kcal/mol)

CS(=O)(=O)CC(N)O

bond: radicals formed | bond dissociation enthalpy (kcal/mol)
C-S: [CH3] + NC(O)C[S](=O)=O | 72.8
C-S: C[S](=O)=O + [CH2]C(N)O | 74.2
C-C: [CH2]S(C)(=O)=O + N[CH]O | 91.2
C-N: CS(=O)(=O)C[CH]O + [NH2] | 85.7
C-O: CS(=O)(=O)C[CH]N + [OH] | 91.1
C-H: [CH2]S(=O)(=O)CC(N)O + [H] | 104.5
C-H: CS(=O)(=O)[CH]C(N)O + [H] | 102.3
C-H: CS(=O)(=O)C[C](N)O + [H] | 91.0
N-H: CS(=O)(=O)CC([NH])O + [H] | 101.8
O-H: CS(=O)(=O)CC(N)[O] + [H] | 108.3

C1Cc2nsnc2N1

C-H: [CH]1Cc2nsnc2N1 + [H] | 91.7
C-H: [CH]1CNc2nsnc21 + [H] | 84.3
N-H: C1Cc2nsnc2[N]1 + [H] | 87.7